Calculated geometry (gas phase, Å, at the energy minimum):

**N#C[C@](N)(C=O)COc1ccccc1, C10H10N2O2**

Rotational constants (GHz): 1.574, 0.348, 0.308

24
N#C[C@](N)(C=O)COc1ccccc1
H -0.6858 -2.0211 -2.4100
C 1.0421 3.7081 0.4656
C 1.9179 2.6339 0.4649
C -0.3250 3.4762 0.3223
H -2.0811 -3.3104 0.7547
C -0.8075 2.1858 0.1802
H -1.8631 1.9865 0.0646
H 2.9799 2.7997 0.5772
C 0.3386 -3.6240 -0.4020
C -1.3040 -2.2492 -1.5252
H -1.0183 4.3051 0.3207
O -0.4851 -0.1244 0.0335
N 1.0205 -4.5324 -0.6179
C 1.4486 1.3277 0.3227
C 0.0832 1.1141 0.1810
H -1.8456 -1.7496 1.1261
H 1.0852 -1.1500 -0.8452
H 2.1492 0.5069 0.3289
H 1.4153 4.7154 0.5760
C -0.5251 -2.4465 -0.2043
N -1.3637 -2.6247 0.9571
O -2.4978 -2.3454 -1.5836
H 0.9378 -1.3475 0.9230
C 0.3837 -1.2339 -0.0105

**N#C[C@](N)(C=O)CS, C4H6N2OS**

Rotational constants (GHz): 2.393, 1.292, 1.043

14
N#C[C@](N)(C=O)CS
C 0.1047 -0.1149 -0.2978
C 1.1350 -0.6581 -1.2121
S -0.4029 0.6852 2.2999
C 0.6464 -0.2107 1.1355
N -1.1751 -0.7727 -0.4209
C -0.0620 1.3674 -0.6713
H -1.0715 -1.7531 -0.6398
N 1.9475 -1.0961 -1.9105
H 1.6336 0.2475 1.1919
H -1.5364 0.0937 1.9021
H 0.7429 -1.2570 1.4170
H 0.7714 2.0197 -0.3708
H -1.7161 -0.3231 -1.1502
O -1.0175 1.7723 -1.2730